Computed forces (±0.009 eV/Å), one bond to hydrogen stretched or pressed. Atoms in the order of the SMILES, hydrogens last

molecule	bond	relaxed length (Å)	length (Å)	force on H, away from its neighbour (eV/Å)	energy above the relaxed shape (eV)
C[Si](C)(C)[C@H]1CC[C@H]1CN	C3–H15	1.091	1.310	-3.918	0.524
C=CC/C(=N\O)C1CC1	O6–H15	0.959	1.056	-3.586	0.193